Tautomeric equilibria, computed (isolated molecules, 298.15 K, machine-learned potential, ±0.03 eV):

tautomer A,tautomer B,ΔH (A to B) (eV),ΔG (A to B) (eV),B at equilibrium (%)
C=C(O)Nc1cccc(C(O)=NCN)c1,CC(=O)Nc1cccc(C(=O)NCN)c1,-1.557,-1.616,>99
CC(O)=Nc1cccc(C(=O)NCN)c1,CC(=O)Nc1cccc(C(=O)NCN)c1,-0.461,-0.484,>99
CC(O)=Nc1cccc(C(O)=NCN)c1,CC(=O)Nc1cccc(C(=O)NCN)c1,-0.932,-0.984,>99
C=C(O)Nc1cccc(C(=O)NCN)c1,CC(=O)Nc1cccc(C(=O)NCN)c1,-1.069,-1.101,>99
Nc1ccc(C(C=C[N+](=O)[O-])=CO)cc1,Nc1ccc(C(C=O)C=C[N+](=O)[O-])cc1,0.115,0.090,3
Nc1ccc(C(C=C=[N+]([O-])O)=CO)cc1,Nc1ccc(C(C=O)C=C[N+](=O)[O-])cc1,-1.573,-1.577,>99
Nc1ccc(C(C=O)C=C=[N+]([O-])O)cc1,Nc1ccc(C(C=O)C=C[N+](=O)[O-])cc1,-1.616,-1.592,>99
OC(C=CCCc1ccccc1)=CBr,O=C(C=CCCc1ccccc1)CBr,-0.292,-0.280,>99
OC(=CBr)CC=CCc1ccccc1,O=C(C=CCCc1ccccc1)CBr,-0.409,-0.398,>99
OC(=CC=CCc1ccccc1)CBr,O=C(C=CCCc1ccccc1)CBr,-0.277,-0.263,>99
O=C(CBr)CC=CCc1ccccc1,O=C(C=CCCc1ccccc1)CBr,-0.085,-0.073,95